Conformers (calculated, gas phase, atoms numbered as in the SMILES, hydrogens last, machine-learned potential, ±0.1 kcal/mol)

NNC#CO/N=C\c1ncon1:

| conformer | shape | energy above the lowest (kcal/mol) |
| --- | --- | --- |
| 1 | H13-N1-N2-C3 -33°; C4-O5-N6-C7 180°; N6-C7-C8-N9 -180° | 0.00 |
| 2 | H13-N1-N2-C3 82°; C4-O5-N6-C7 179°; N6-C7-C8-N9 -1° | 0.56 |
| 3 | H13-N1-N2-C3 83°; C4-O5-N6-C7 -180°; N6-C7-C8-N9 1° | 0.68 |
| 4 | H13-N1-N2-C3 -90°; C4-O5-N6-C7 180°; N6-C7-C8-N9 -3° | 3.15 |

C=Cc1cnc(S(C)(=O)=O)nc1:

| conformer | shape | energy above the lowest (kcal/mol) |
| --- | --- | --- |
| 1 | C1-C2-C3-C4 -160°; N5-C6-S7-C8 -179° | 0.00 |
| 2 | C1-C2-C3-C4 -162°; N5-C6-S7-C8 -87° | 1.92 |

O=C(O)COC(=O)O:

| conformer | shape | energy above the lowest (kcal/mol) |
| --- | --- | --- |
| 1 | O1-C2-O3-H9 0°; O1-C2-C4-O5 3°; C2-C4-O5-C6 74°; C4-O5-C6-O7 5°; O5-C6-O8-H12 180° | 0.00 |
| 2 | O1-C2-O3-H9 -2°; O1-C2-C4-O5 171°; C2-C4-O5-C6 -72°; C4-O5-C6-O7 -2°; O5-C6-O8-H12 -180° | 0.79 |
| 3 | O1-C2-O3-H9 1°; O1-C2-C4-O5 -4°; C2-C4-O5-C6 -75°; C4-O5-C6-O7 -7°; O5-C6-O8-H12 -4° | 1.25 |
| 4 | O1-C2-O3-H9 3°; O1-C2-C4-O5 -172°; C2-C4-O5-C6 72°; C4-O5-C6-O7 3°; O5-C6-O8-H12 2° | 2.10 |
| 5 | O1-C2-O3-H9 0°; O1-C2-C4-O5 161°; C2-C4-O5-C6 165°; C4-O5-C6-O7 -1°; O5-C6-O8-H12 180° | 2.55 |

CS(=O)(=O)[C@H](Br)CCc1ccc(Cl)cc1:

| conformer | shape | energy above the lowest (kcal/mol) |
| --- | --- | --- |
| 1 | C1-S2-C5-Br6 -51°; S2-C5-C7-C8 -73°; C5-C7-C8-C9 -59°; C7-C8-C9-C10 -72° | 0.00 |
| 2 | C1-S2-C5-Br6 61°; S2-C5-C7-C8 -169°; C5-C7-C8-C9 56°; C7-C8-C9-C10 -106° | 0.34 |
| 3 | C1-S2-C5-Br6 -56°; S2-C5-C7-C8 -170°; C5-C7-C8-C9 180°; C7-C8-C9-C10 92° | 0.91 |
| 4 | C1-S2-C5-Br6 63°; S2-C5-C7-C8 -165°; C5-C7-C8-C9 -179°; C7-C8-C9-C10 95° | 1.31 |
| 5 | C1-S2-C5-Br6 62°; S2-C5-C7-C8 -72°; C5-C7-C8-C9 -56°; C7-C8-C9-C10 -74° | 1.33 |

CC(=O)[C@H]1NC(=O)[C@@H]1C(N)=O:

| conformer | shape | energy above the lowest (kcal/mol) |
| --- | --- | --- |
| 1 | C1-C2-C4-N5 -180°; C6-C8-C9-N10 41°; C8-C9-N10-H18 -12° | 0.00 |
| 2 | C1-C2-C4-N5 -179°; C6-C8-C9-N10 41°; C8-C9-N10-H18 -178° | 0.01 |
| 3 | C1-C2-C4-N5 -169°; C6-C8-C9-N10 42°; C8-C9-N10-H18 -178° | 0.21 |
| 4 | C1-C2-C4-N5 69°; C6-C8-C9-N10 51°; C8-C9-N10-H18 -18° | 2.78 |

CC(C)(C)[C@@H]1CC[C@H](OC(F)(F)F)CC1:

| conformer | shape | energy above the lowest (kcal/mol) |
| --- | --- | --- |
| 1 | C1-C2-C5-C6 63°; C7-C8-O9-C10 100°; C8-O9-C10-F11 -57°; C2 on C5 equatorial; O9 on C8 axial | 0.00 |
| 2 | C1-C2-C5-C6 -167°; C7-C8-O9-C10 100°; C8-O9-C10-F11 -177° | 4.99 |
| 3 | C1-C2-C5-C6 -168°; C7-C8-O9-C10 101°; C8-O9-C10-F11 -177° | 5.16 |
| 4 | C1-C2-C5-C6 -49°; C7-C8-O9-C10 142°; C8-O9-C10-F11 176° | 5.28 |